Tautomers, calculated (isolated molecules, 298.15 K, machine-learned potential, ±0.02 eV)

tautomer A: tautomer B; ΔH (A to B) (eV); ΔG (A to B) (eV); B at equilibrium (%)
CCCC(=O)c1cccc(CC)c1: CCC=C(O)c1cccc(CC)c1; 0.503; 0.502; <1